Relaxed molecules: calculated positions (Å); atoms in the order of the SMILES, hydrogens last

C#CCCC[C@H](Cl)[S@@](C)=O:

21
C#CCCC[C@H](Cl)[S@@](C)=O
C -1.029 -3.019 -0.083
C -1.509 -1.993 0.327
C -2.053 -0.713 0.777
C -2.024 0.359 -0.317
C -0.655 0.552 -0.960
C 0.460 0.801 0.033
Cl 0.164 2.249 1.030
S 2.022 1.058 -0.885
C 3.118 0.937 0.532
O 2.222 -0.182 -1.670
H -0.610 -3.928 -0.440
H -1.488 -0.372 1.647
H -3.079 -0.855 1.116
H -2.729 0.087 -1.103
H -2.367 1.298 0.116
H -0.695 1.384 -1.666
H -0.372 -0.342 -1.517
H 0.608 -0.045 0.704
H 4.128 1.037 0.144
H 2.903 1.735 1.239
H 2.985 -0.046 0.980

Double bond: S8=O10
Triple bond: C1#C2

Angles: C1–C2–C3 177°, C2–C3–C4 113°, C3–C4–C5 114°, C4–C5–C6 114°, C5–C6–Cl7 112°, C5–C6–S8 109°, Cl7–C6–S8 108°, C6–S8–C9 97°, C6–S8–O10 105°, C9–S8–O10 106°

C6 [C@H]: H18, Cl7, S8 anticlockwise seen from C5

O=C(O)OC[C@H]1CO1:

14
O=C(O)OC[C@H]1CO1
O 0.471 -0.470 -1.823
C 1.361 -0.567 -1.020
O 2.663 -0.475 -1.305
O 1.236 -0.787 0.285
C -0.117 -0.871 0.760
C -0.644 0.494 1.088
C -1.495 1.209 0.140
O -2.055 0.537 1.277
H 2.713 -0.327 -2.255
H -0.062 -1.487 1.654
H -0.749 -1.349 0.017
H -0.071 1.060 1.812
H -1.547 2.287 0.185
H -1.704 0.748 -0.816

Double bond: O1=C2

Angles: O1–C2–O3 125°, O1–C2–O4 127°, O3–C2–O4 108°, C2–O4–C5 115°, O4–C5–C6 110°, C5–C6–C7 121°, C5–C6–O8 114°, C7–C6–O8 60°, C6–C7–O8 59°, C6–O8–C7 61°

C=CO[C@H](/C=C/Cl)[C@@H]1CO1:

19
C=CO[C@H](/C=C/Cl)[C@@H]1CO1
C -2.360 -0.047 1.033
C -1.408 0.846 1.296
O -0.151 0.908 0.779
C 0.166 0.017 -0.277
C 0.569 -1.350 0.195
C 0.675 -1.672 1.477
Cl 1.177 -3.239 1.997
C 1.301 0.660 -1.032
C 1.046 1.442 -2.235
O 1.541 0.097 -2.318
H -3.312 0.065 1.524
H -2.223 -0.887 0.370
H -1.558 1.658 1.992
H -0.687 -0.067 -0.958
H 0.807 -2.069 -0.578
H 0.449 -0.994 2.285
H 2.190 0.859 -0.444
H 0.025 1.572 -2.571
H 1.753 2.203 -2.535

Double bonds: C1=C2, C5=C6

Angles: C1–C2–O3 128°, C2–O3–C4 117°, O3–C4–C5 113°, O3–C4–C8 106°, C5–C4–C8 110°, C4–C5–C6 123°, C5–C6–Cl7 122°, C4–C8–C9 121°, C4–C8–O10 114°, C9–C8–O10 60°, C8–C9–O10 59°, C8–O10–C9 61°

C4 [C@H]: H14, C5, C8 anticlockwise seen from O3
C5=C6 E: C4 and Cl7 on opposite sides

C[C@H]1O[C@H]1CF:

13
C[C@H]1O[C@H]1CF
C -1.101 -0.190 1.215
C -1.009 0.162 -0.236
O -0.393 1.413 -0.575
C 0.232 0.204 -1.010
C 1.580 -0.057 -0.413
F 1.898 -1.397 -0.581
H -0.172 0.012 1.742
H -1.345 -1.245 1.326
H -1.890 0.394 1.687
H -1.911 -0.025 -0.810
H 0.170 0.024 -2.078
H 2.342 0.533 -0.920
H 1.597 0.173 0.649

Angles: C1–C2–O3 117°, C1–C2–C4 125°, O3–C2–C4 59°, C2–O3–C4 61°, C2–C4–O3 59°, C2–C4–C5 123°, O3–C4–C5 115°, C4–C5–F6 109°